Tautomers (calculated, gas phase, 298.15 K, machine-learned potential, ±0.5 kcal/mol)

tautomer A: tautomer B | ΔH (A to B) (kcal/mol) | ΔG (A to B) (kcal/mol)
NC(=O)c1ccc(C2CC2)s1: NC(=O)C1C=CC(=C2CC2)S1 | 25.0 | 24.8
NC(=O)c1ccc(C2CC2)s1: NC(O)=c1ccc(=C2CC2)s1 | 42.4 | 41.6
NC(=O)c1ccc(C2CC2)s1: N=C(O)C1C=CC(=C2CC2)S1 | 37.4 | 37.5
NC(=O)c1ccc(C2CC2)s1: N=C(O)c1ccc(C2CC2)s1 | 11.4 | 11.8
C#CCc1ncccn1: C#CC=C1N=CC=CN1 | 12.1 | 12.3